**Reaction thermochemistry, computed (gas phase, 298.15 K, ±0.9 kcal/mol)**

reaction	heat of reaction (kcal/mol)	Gibbs energy of reaction (kcal/mol)
CC(C)(C)C(c1ccccc1)[Si](C)(C)C + chlorine, ClCl = CC(C)(C)C(c1ccccc1Cl)[Si](C)(C)C + hydrogen chloride, Cl	-29.8	-29.0
CC(C)(C)C(c1ccccc1)[Si](C)(C)C + chlorine, ClCl = CC(C)(C)C(c1cccc(Cl)c1)[Si](C)(C)C + hydrogen chloride, Cl	-30.0	-29.4